## Calculated conformers (isolated molecules, atoms numbered as in the SMILES, hydrogens last, ±0.4 kJ/mol)

### C[C@@H](Oc1nnns1)[C@@H]1CC[C@H]2NC[C@H](B(O)O)[C@H]2C1

{"conformer": "1", "shape": "C1-C2-O3-C4 -162°; C2-O3-C4-N5 6°; C1-C2-C9-C10 64°; C14-C15-B16-O17 164°; C15-B16-O17-H35 179°; C2 on C9 equatorial; N13 on C12 equatorial; C15 on C19 axial", "energy_above_the_lowest_kj_per_mol": 0.00}
{"conformer": "2", "shape": "C1-C2-O3-C4 -127°; C2-O3-C4-N5 -1°; C1-C2-C9-C10 -174°; C14-C15-B16-O17 156°; C15-B16-O17-H35 177°; C2 on C9 equatorial; N13 on C12 equatorial; C15 on C19 axial", "energy_above_the_lowest_kj_per_mol": 10.51}
{"conformer": "3", "shape": "C1-C2-O3-C4 -125°; C2-O3-C4-N5 1°; C1-C2-C9-C10 -59°; C14-C15-B16-O17 -33°; C15-B16-O17-H35 -176°; C2 on C9 equatorial; N13 on C12 equatorial; C15 on C19 axial", "energy_above_the_lowest_kj_per_mol": 11.33}
{"conformer": "4", "shape": "C1-C2-O3-C4 -162°; C2-O3-C4-N5 2°; C1-C2-C9-C10 62°; C14-C15-B16-O17 -40°; C15-B16-O17-H35 3°", "energy_above_the_lowest_kj_per_mol": 17.74}

### C[C@@H](Oc1nnns1)[C@H]1CC[C@@H]2NC[C@@H](B(O)O)[C@@H]2C1

{"conformer": "1", "shape": "C1-C2-O3-C4 65°; C2-O3-C4-N5 -1°; C1-C2-C9-C10 67°; C14-C15-B16-O17 21°; C15-B16-O17-H35 177°; C2 on C9 axial; N13 on C12 axial; C15 on C19 equatorial", "energy_above_the_lowest_kj_per_mol": 0.00}
{"conformer": "2", "shape": "C1-C2-O3-C4 -136°; C2-O3-C4-N5 1°; C1-C2-C9-C10 66°; C14-C15-B16-O17 38°; C15-B16-O17-H35 -2°; hydrogen bond O17-H···N13 2.00 Å", "energy_above_the_lowest_kj_per_mol": 1.88}
{"conformer": "3", "shape": "C1-C2-O3-C4 -80°; C2-O3-C4-N5 -1°; C1-C2-C9-C10 170°; C14-C15-B16-O17 4°; C15-B16-O17-H35 179°", "energy_above_the_lowest_kj_per_mol": 5.53}
{"conformer": "4", "shape": "C1-C2-O3-C4 -157°; C2-O3-C4-N5 -173°; C1-C2-C9-C10 -53°; C14-C15-B16-O17 52°; C15-B16-O17-H35 179°", "energy_above_the_lowest_kj_per_mol": 8.59}
{"conformer": "5", "shape": "C1-C2-O3-C4 -81°; C2-O3-C4-N5 0°; C1-C2-C9-C10 166°; C14-C15-B16-O17 91°; C15-B16-O17-H35 -176°", "energy_above_the_lowest_kj_per_mol": 8.95}